Binding of pairs of molecules, computed (gas phase, best geometry found, against the relaxed molecules far apart, machine-learned potential, ±0.1 kcal/mol):

pair	binding energy (kcal/mol)	closest contact
O=[N+]([O-])N1CC1 with FC(F)F	5.0	O···H 2.54 Å